**Reaction energies, computed (gas phase, 298.15 K, ±0.03 eV)**

| reaction | type | heat of reaction (eV) | ΔG (eV) |
| --- | --- | --- | --- |
| SC(Cl)Oc1c[nH]nn1 + hydrogen chloride, Cl ⇌ SCOc1c[nH]nn1 + chlorine, ClCl | reverse of the chlorination of a saturated carbon | 1.113 | 1.092 |
| O=[N+]([O-])c1[nH]nnc1OCS + water, O ⇌ SCOc1c[nH]nn1 + nitric acid, O[N+](=O)[O-] | reverse of the nitration of the aromatic ring with nitric acid | 0.977 | 0.911 |